Conformers (calculated, gas phase, atoms numbered as in the SMILES, hydrogens last, machine-learned potential, ±0.4 kJ/mol):

**C[C@H](CS(C)(=O)=O)c1c(NN)ccc(/C=N\O)c1Cl**

conformer,shape,relative energy (kJ/mol)
1,C1-C2-C3-S4 170°; C2-C3-S4-C5 82°; C1-C2-C8-C9 -117°; C8-C9-N10-N11 -173°; C9-N10-N11-H30 95°; hydrogen bond N10-H···O7 2.02 Å,0.0
2,C1-C2-C3-S4 170°; C2-C3-S4-C5 82°; C1-C2-C8-C9 -116°; C8-C9-N10-N11 -172°; C9-N10-N11-H30 95°; hydrogen bond N10-H···O7 2.02 Å,1.1
3,C1-C2-C3-S4 171°; C2-C3-S4-C5 82°; C1-C2-C8-C9 -117°; C8-C9-N10-N11 -172°; C9-N10-N11-H30 -148°; hydrogen bond N10-H···O7 2.02 Å,8.7
4,C1-C2-C3-S4 170°; C2-C3-S4-C5 -164°; C1-C2-C8-C9 -117°; C8-C9-N10-N11 -172°; C9-N10-N11-H30 -76°; hydrogen bond N10-H···O6 2.09 Å,13.5
5,C1-C2-C3-S4 87°; C2-C3-S4-C5 176°; C1-C2-C8-C9 -101°; C8-C9-N10-N11 165°; C9-N10-N11-H30 -38°,23.9

**C[C@H](CS(C)(=O)=O)c1cncc2cncnc12**

conformer,shape,relative energy (kJ/mol)
1,C1-C2-C3-S4 169°; C2-C3-S4-C5 83°; C1-C2-C8-C9 -115°,0.0
2,C1-C2-C3-S4 176°; C2-C3-S4-C5 -169°; C1-C2-C8-C9 -113°,0.9
3,C1-C2-C3-S4 81°; C2-C3-S4-C5 76°; C1-C2-C8-C9 18°,2.3
4,C1-C2-C3-S4 173°; C2-C3-S4-C5 -60°; C1-C2-C8-C9 53°,2.8
5,C1-C2-C3-S4 82°; C2-C3-S4-C5 177°; C1-C2-C8-C9 -110°,5.2

**C[C@H](CS(C)(=O)=O)c1nnncc1Br**

conformer,shape,relative energy (kJ/mol)
1,C1-C2-C3-S4 174°; C2-C3-S4-C5 117°; C1-C2-C8-N9 91°,0.0
2,C1-C2-C3-S4 164°; C2-C3-S4-C5 170°; C1-C2-C8-N9 71°,0.5
3,C1-C2-C3-S4 168°; C2-C3-S4-C5 -71°; C1-C2-C8-N9 65°,4.5
4,C1-C2-C3-S4 76°; C2-C3-S4-C5 170°; C1-C2-C8-N9 95°,4.8
5,C1-C2-C3-S4 -177°; C2-C3-S4-C5 -53°; C1-C2-C8-N9 -115°,9.6

**C[C@H](CS(C)(=O)=O)n1ncc(Cl)c1Br**

conformer,shape,relative energy (kJ/mol)
1,C1-C2-C3-S4 169°; C2-C3-S4-C5 79°; C1-C2-N8-N9 70°,0.0
2,C1-C2-C3-S4 78°; C2-C3-S4-C5 172°; C1-C2-N8-N9 80°,10.3
3,C1-C2-C3-S4 169°; C2-C3-S4-C5 -66°; C1-C2-N8-N9 62°,12.7
4,C1-C2-C3-S4 91°; C2-C3-S4-C5 75°; C1-C2-N8-N9 74°,13.4
5,C1-C2-C3-S4 66°; C2-C3-S4-C5 -92°; C1-C2-N8-N9 69°,14.3

**C[C@H](CS(N)(=O)=O)[C@@](C)(CS(N)(=O)=O)c1nnon1**

conformer,shape,relative energy (kJ/mol)
1,C1-C2-C3-S4 138°; C2-C3-S4-N5 -42°; C3-S4-N5-H26 93°; C1-C2-C8-C9 58°; C2-C8-C10-S11 70°; hydrogen bond N5-H···O14 2.01 Å; hydrogen bond N12-H···O6 2.16 Å,0.0
2,C1-C2-C3-S4 93°; C2-C3-S4-N5 -178°; C3-S4-N5-H26 -117°; C1-C2-C8-C9 73°; C2-C8-C10-S11 -172°,8.3
3,C1-C2-C3-S4 93°; C2-C3-S4-N5 67°; C3-S4-N5-H26 -125°; C1-C2-C8-C9 -51°; C2-C8-C10-S11 -166°,8.3
4,C1-C2-C3-S4 92°; C2-C3-S4-N5 -178°; C3-S4-N5-H26 117°; C1-C2-C8-C9 -165°; C2-C8-C10-S11 -169°,12.0
5,C1-C2-C3-S4 88°; C2-C3-S4-N5 64°; C3-S4-N5-H26 -119°; C1-C2-C8-C9 -169°; C2-C8-C10-S11 -68°,12.7

**C[C@H](CS(N)(=O)=O)OB(O)N1CCCN(C(F)F)C1**

conformer,shape,relative energy (kJ/mol)
1,C1-C2-C3-S4 104°; C2-C3-S4-N5 178°; C3-S4-N5-H26 -112°; C1-C2-O8-B9 -161°; C2-O8-B9-O10 -4°; B9 on N11 equatorial; C16 on N15 equatorial; hydrogen bond O10-H···O7 1.97 Å,0.0
2,C1-C2-C3-S4 -77°; C2-C3-S4-N5 171°; C3-S4-N5-H26 -114°; C1-C2-O8-B9 -163°; C2-O8-B9-O10 6°; B9 on N11 axial; C16 on N15 equatorial,5.6
3,C1-C2-C3-S4 69°; C2-C3-S4-N5 -81°; C3-S4-N5-H26 -110°; C1-C2-O8-B9 -84°; C2-O8-B9-O10 -3°; B9 on N11 axial; C16 on N15 equatorial,13.3
4,C1-C2-C3-S4 65°; C2-C3-S4-N5 169°; C3-S4-N5-H26 -111°; C1-C2-O8-B9 -155°; C2-O8-B9-O10 0°; B9 on N11 equatorial; C16 on N15 axial,14.9
5,C1-C2-C3-S4 171°; C2-C3-S4-N5 -54°; C3-S4-N5-H26 -116°; C1-C2-O8-B9 74°; C2-O8-B9-O10 -27°; B9 on N11 equatorial; C16 on N15 equatorial,23.7